Molecules relaxed and distorted, computed positions (Å). Atoms in the order of the SMILES, hydrogens last

C=C[C@H](O/C=C\Cl)c1ccc(C#N)cc1:

Relaxed:
C1: at (-3.094, 0.708, -0.100)
C2: at (-1.881, 0.530, -0.619)
C3: at (-0.615, 0.788, 0.144)
O4: at (0.199, 1.744, -0.533)
C5: at (-0.307, 2.998, -0.580)
C6: at (0.366, 4.008, -1.126)
Cl7: at (1.927, 3.805, -1.816)
C8: at (0.203, -0.472, 0.297)
C9: at (-0.332, -1.529, 1.035)
C10: at (0.378, -2.706, 1.197)
C11: at (1.639, -2.835, 0.610)
C12: at (2.381, -4.052, 0.771)
N13: at (2.981, -5.035, 0.902)
C14: at (2.177, -1.785, -0.132)
C15: at (1.459, -0.605, -0.286)
H16: at (-3.987, 0.500, -0.670)
H17: at (-3.220, 1.062, 0.916)
H18: at (-1.753, 0.177, -1.636)
H19: at (-0.866, 1.173, 1.138)
H20: at (-1.294, 3.157, -0.166)
H21: at (-0.040, 5.004, -1.160)
H22: at (-1.313, -1.431, 1.480)
H23: at (-0.032, -3.525, 1.770)
H24: at (3.153, -1.893, -0.583)
H25: at (1.873, 0.213, -0.854)

1.088 eV higher:
C1: at (-3.094, 0.708, -0.100)
C2: at (-1.881, 0.530, -0.619)
C3: at (-0.615, 0.788, 0.144)
O4: at (0.199, 1.744, -0.533)
C5: at (-0.307, 2.998, -0.580)
C6: at (0.366, 4.008, -1.126)
Cl7: at (1.927, 3.805, -1.816)
C8: at (0.203, -0.472, 0.297)
C9: at (-0.332, -1.529, 1.035)
C10: at (0.378, -2.706, 1.197)
C11: at (1.703, -2.709, 0.521)
C12: at (2.381, -4.052, 0.771)
N13: at (2.981, -5.035, 0.902)
C14: at (2.177, -1.785, -0.132)
C15: at (1.459, -0.605, -0.286)
H16: at (-3.987, 0.500, -0.670)
H17: at (-3.220, 1.062, 0.916)
H18: at (-1.753, 0.177, -1.636)
H19: at (-0.866, 1.173, 1.138)
H20: at (-1.294, 3.157, -0.166)
H21: at (-0.040, 5.004, -1.160)
H22: at (-1.313, -1.431, 1.480)
H23: at (-0.032, -3.525, 1.770)
H24: at (3.153, -1.893, -0.583)
H25: at (1.873, 0.213, -0.854)

C=C/C=N\CC=C:

2.865 eV higher:
C1: at (2.511, -0.448, 1.150)
C2: at (1.291, -0.252, 0.718)
C3: at (0.536, 1.096, 0.663)
N4: at (-0.675, 1.229, 0.393)
C5: at (-1.543, 0.096, 0.443)
C6: at (-1.729, -0.430, -1.006)
C7: at (-1.104, -0.190, -2.044)
H8: at (3.237, 0.672, 1.046)
H9: at (3.083, -1.182, 1.178)
H10: at (0.666, -1.081, 0.754)
H11: at (1.324, 1.926, 0.620)
H12: at (-2.569, 0.527, 0.844)
H13: at (-1.297, -0.713, 1.114)
H14: at (-2.496, -1.188, -1.062)
H15: at (-1.070, -0.729, -3.049)
H16: at (-0.280, 0.677, -1.925)

Relaxed:
C1: at (2.577, -0.302, 1.061)
C2: at (1.265, -0.253, 0.810)
C3: at (0.582, 1.034, 0.658)
N4: at (-0.659, 1.261, 0.466)
C5: at (-1.575, 0.134, 0.412)
C6: at (-1.710, -0.459, -0.961)
C7: at (-0.974, -0.141, -2.022)
H8: at (3.155, 0.608, 1.164)
H9: at (3.102, -1.240, 1.168)
H10: at (0.698, -1.167, 0.693)
H11: at (1.231, 1.907, 0.706)
H12: at (-2.554, 0.499, 0.726)
H13: at (-1.303, -0.659, 1.117)
H14: at (-2.489, -1.208, -1.057)
H15: at (-1.144, -0.622, -2.974)
H16: at (-0.199, 0.609, -1.969)

OC1=CCCC1:

Relaxed:
O1: at (1.778, 1.442, -0.857)
C2: at (0.739, 0.721, -0.357)
C3: at (-0.365, 1.143, 0.263)
C4: at (-1.273, -0.018, 0.572)
C5: at (-0.357, -1.243, 0.359)
C6: at (0.777, -0.760, -0.559)
H7: at (1.603, 2.375, -0.714)
H8: at (-0.612, 2.177, 0.461)
H9: at (-2.129, -0.035, -0.110)
H10: at (-1.675, 0.013, 1.584)
H11: at (0.064, -1.542, 1.318)
H12: at (-0.891, -2.098, -0.049)
H13: at (1.748, -1.182, -0.299)
H14: at (0.593, -0.995, -1.611)

1.040 eV higher:
O1: at (1.778, 1.442, -0.857)
C2: at (0.739, 0.721, -0.357)
C3: at (-0.365, 1.143, 0.263)
C4: at (-1.273, -0.018, 0.572)
C5: at (-0.357, -1.243, 0.359)
C6: at (0.583, -0.677, -0.611)
H7: at (1.603, 2.375, -0.714)
H8: at (-0.612, 2.177, 0.461)
H9: at (-2.129, -0.035, -0.110)
H10: at (-1.675, 0.013, 1.584)
H11: at (0.064, -1.542, 1.318)
H12: at (-0.891, -2.098, -0.049)
H13: at (1.748, -1.182, -0.299)
H14: at (0.593, -0.995, -1.611)

CC(=O)CC[SiH2]CCO:

Relaxed:
C1: at (-2.743, -0.573, 1.486)
C2: at (-1.292, -0.598, 1.086)
O3: at (-0.870, -1.439, 0.318)
C4: at (-0.410, 0.460, 1.706)
C5: at (1.034, 0.479, 1.216)
Si6: at (1.336, 1.291, -0.451)
C7: at (0.532, 0.470, -1.932)
C8: at (1.242, -0.816, -2.347)
O9: at (1.556, -1.639, -1.236)
H10: at (-3.197, 0.364, 1.159)
H11: at (-3.266, -1.411, 1.038)
H12: at (-2.833, -0.610, 2.571)
H13: at (-0.457, 0.279, 2.787)
H14: at (-0.904, 1.426, 1.563)
H15: at (1.441, -0.532, 1.205)
H16: at (1.632, 1.048, 1.933)
H17: at (0.794, 2.671, -0.347)
H18: at (2.796, 1.389, -0.668)
H19: at (0.537, 1.177, -2.766)
H20: at (-0.518, 0.265, -1.708)
H21: at (0.642, -1.368, -3.076)
H22: at (2.196, -0.578, -2.816)
H23: at (0.747, -1.758, -0.724)

0.515 eV higher:
C1: at (-2.743, -0.573, 1.486)
C2: at (-1.292, -0.598, 1.086)
O3: at (-0.870, -1.439, 0.318)
C4: at (-0.410, 0.460, 1.706)
C5: at (1.034, 0.479, 1.216)
Si6: at (1.336, 1.291, -0.451)
C7: at (0.532, 0.470, -1.932)
C8: at (1.242, -0.816, -2.347)
O9: at (1.556, -1.639, -1.236)
H10: at (-3.197, 0.364, 1.159)
H11: at (-3.266, -1.411, 1.038)
H12: at (-2.833, -0.610, 2.571)
H13: at (-0.457, 0.279, 2.787)
H14: at (-0.904, 1.426, 1.563)
H15: at (1.441, -0.532, 1.205)
H16: at (1.632, 1.048, 1.933)
H17: at (0.794, 2.671, -0.347)
H18: at (2.796, 1.389, -0.668)
H19: at (0.536, 1.318, -2.934)
H20: at (-0.518, 0.265, -1.708)
H21: at (0.642, -1.368, -3.076)
H22: at (2.196, -0.578, -2.816)
H23: at (0.747, -1.758, -0.724)

C=C[C@H](O)C[C@H](C=C)[C@H]1CO1:

Relaxed:
C1: at (1.670, -2.365, -2.414)
C2: at (1.645, -1.083, -2.058)
C3: at (0.477, -0.417, -1.406)
O4: at (0.212, 0.781, -2.123)
C5: at (0.788, -0.131, 0.068)
C6: at (-0.239, 0.770, 0.745)
C7: at (0.020, 0.996, 2.211)
C8: at (0.992, 0.443, 2.935)
C9: at (-1.644, 0.249, 0.579)
C10: at (-2.781, 1.162, 0.478)
O11: at (-2.270, 0.506, -0.691)
H12: at (2.549, -2.811, -2.857)
H13: at (0.806, -3.002, -2.272)
H14: at (2.512, -0.450, -2.216)
H15: at (-0.389, -1.084, -1.469)
H16: at (-0.701, 1.017, -1.924)
H17: at (0.856, -1.089, 0.591)
H18: at (1.769, 0.345, 0.133)
H19: at (-0.213, 1.746, 0.250)
H20: at (-0.670, 1.677, 2.700)
H21: at (1.094, 0.673, 3.986)
H22: at (1.711, -0.240, 2.509)
H23: at (-1.830, -0.752, 0.953)
H24: at (-2.599, 2.229, 0.514)
H25: at (-3.766, 0.834, 0.780)

1.016 eV higher:
C1: at (1.670, -2.365, -2.414)
C2: at (1.645, -1.083, -2.058)
C3: at (0.477, -0.417, -1.406)
O4: at (0.212, 0.781, -2.123)
C5: at (0.788, -0.131, 0.068)
C6: at (-0.239, 0.770, 0.745)
C7: at (0.020, 0.996, 2.211)
C8: at (0.992, 0.443, 2.935)
C9: at (-1.644, 0.249, 0.579)
C10: at (-2.781, 1.162, 0.478)
O11: at (-2.270, 0.506, -0.691)
H12: at (2.549, -2.811, -2.857)
H13: at (0.806, -3.002, -2.272)
H14: at (2.512, -0.450, -2.216)
H15: at (-0.389, -1.084, -1.469)
H16: at (-0.701, 1.017, -1.924)
H17: at (0.856, -1.089, 0.591)
H18: at (1.769, 0.345, 0.133)
H19: at (-0.213, 1.746, 0.250)
H20: at (-0.877, 1.883, 2.847)
H21: at (1.094, 0.673, 3.986)
H22: at (1.711, -0.240, 2.509)
H23: at (-1.830, -0.752, 0.953)
H24: at (-2.599, 2.229, 0.514)
H25: at (-3.766, 0.834, 0.780)

N#CC(N)(N)CCN:

5.324 eV higher:
N1: at (-2.777, 0.628, 0.531)
C2: at (-1.579, 0.953, 0.102)
C3: at (-0.094, 0.846, -0.194)
N4: at (0.084, 0.369, -1.550)
N5: at (0.297, 2.293, -0.363)
C6: at (0.671, 0.281, 0.772)
C7: at (0.253, -1.158, 0.871)
N8: at (0.465, -2.003, -0.165)
H9: at (-0.802, 0.737, -2.177)
H10: at (0.057, -0.818, -1.569)
H11: at (1.186, 2.554, -0.549)
H12: at (-0.529, 2.905, -0.751)
H13: at (0.507, 0.595, 1.705)
H14: at (1.635, 0.249, 0.367)
H15: at (0.662, -1.786, 1.822)
H16: at (-0.727, -1.232, 1.443)
H17: at (0.041, -3.123, -0.100)
H18: at (1.487, -2.207, -0.321)

Relaxed:
N1: at (-2.787, 0.677, 0.461)
C2: at (-1.675, 0.809, 0.171)
C3: at (-0.251, 0.922, -0.255)
N4: at (-0.043, 0.371, -1.585)
N5: at (0.086, 2.335, -0.186)
C6: at (0.624, 0.169, 0.754)
C7: at (0.247, -1.281, 1.020)
N8: at (0.454, -2.128, -0.158)
H9: at (-0.730, 0.735, -2.233)
H10: at (-0.115, -0.642, -1.551)
H11: at (0.996, 2.449, -0.619)
H12: at (-0.569, 2.877, -0.736)
H13: at (0.579, 0.723, 1.690)
H14: at (1.650, 0.230, 0.380)
H15: at (0.815, -1.622, 1.892)
H16: at (-0.808, -1.336, 1.287)
H17: at (0.087, -3.055, 0.008)
H18: at (1.443, -2.234, -0.343)